Isomers of C7H11BO5, computed (gas phase, 298.15 K, ±1 kJ/mol):

isomer	enthalpy above the lowest of these (kJ/mol)
CC(=O)C/C(O)=C/C(=O)CB(O)O	0
CC(=O)C/C(O)=C\C(=O)CB(O)O	22